## Proton affinities (calculated, gas phase, 298.15 K, ±0.5 kcal/mol)

### CC(=O)C1CC(C(F)(F)F)CO1

{"ion_formed": "CC(=[OH+])C1CC(C(F)(F)F)CO1", "atom": "O", "proton_affinity_kcal_per_mol": 203.5}
{"ion_formed": "CC(=O)C1CC(C(F)(F)F)C[OH+]1", "atom": "O", "proton_affinity_kcal_per_mol": 199.0}

### CS(=O)(=O)C1CCCC(CN)N1

{"ion_formed": "CS(=O)(=O)C1CCCC(CN)[NH2+]1", "atom": "N", "proton_affinity_kcal_per_mol": 227.3}
{"ion_formed": "CS(=O)(=O)C1CCCC(C[NH3+])N1", "atom": "N", "proton_affinity_kcal_per_mol": 223.9}

### Fc1ccc(CC(F)S)cc1

{"ion_formed": "Fc1ccc(CC(F)[SH2+])cc1", "atom": "S", "proton_affinity_kcal_per_mol": 185.1}